Computed isomers (gas phase, 298.15 K)

**C7H12O3 (±0.5 kcal/mol)**

isomer: relative enthalpy (kcal/mol)
O=CCC[C@@H](C=O)CCO: 18.7
CC[C@@H](CC=O)OC(C)=O: 0.0
C/C=C/C(=O)OCCCO: 10.2
O=C(CCCO)C[C@@H]1CO1: 37.8

**C4H9NO3S (±0.19 kcal/mol)**

C[S@@](=O)[C@@H](O)C(=O)CN: 0.3
C[S@@](=O)[C@H](O)C(=O)CN: 0.0

**C3H2N2OS (±0.3 kcal/mol)**

O=Cc1ncns1: 0.0
C1Oc2nsnc21: 47.3
O=Cc1cnns1: 20.5
O=Cc1cnsn1: 1.7
O=Cc1nncs1: 15.0

**C9H16N2O3 (±0.2 kcal/mol)**

COC(=O)[C@@H]1CCC[C@@H](NC(C)=O)N1: 0.1
COC(=O)[C@@H]1CCC[C@H](NC(C)=O)N1: 0.0

**C17H26N4OS2 (±0.3 kcal/mol)**

NN[C@@]1(C(N)=O)CCNc2ccccc2[C@H]1CS[C@H]1CCCCS1: 0.3
NN[C@@]1(C(N)=O)CCNc2ccccc2[C@@H]1CS[C@H]1CCCCS1: 0.0
NN[C@@]1(C(N)=O)CCNc2ccccc2[C@@H]1CS[C@@H]1CCCCS1: 2.5
NN[C@@]1(C(N)=O)CCNc2ccccc2[C@H]1CS[C@@H]1CCCCS1: 1.3

**C7H12O3S2 (±0.2 kcal/mol)**

C=C[C@@H](O/C=C/SC)S(C)(=O)=O: 1.4
C=C[C@@H](O/C=C\SC)S(C)(=O)=O: 0.0

**C6H7ClO (±0.18 kcal/mol)**

O=C/C=C\C=C/CCl: 4.6
O=C/C=C/C=C\CCl: 1.7
O=C/C=C/C=C/CCl: 0.0
O=C/C=C\C=C\CCl: 2.7

**C9H20N4O4S (±0.3 kcal/mol)**

CC(=O)[C@@]1(S(N)(=O)=O)[C@@H](CN)CCCO[C@H]1NN: 4.2
CC(=O)[C@@]1(S(N)(=O)=O)[C@@H](CN)CCCO[C@@H]1NN: 4.0
CC(=O)[C@@]1(S(N)(=O)=O)[C@H](CN)CCCO[C@H]1NN: 2.9
CC(=O)[C@@]1(S(N)(=O)=O)[C@H](CN)CCCO[C@@H]1NN: 0.0